Proton affinities (computed, isolated molecules, 298.15 K, machine-learned potential, ±0.6 kcal/mol)

C#CCC(CC(C)(C)C)OC(C)=O:

ion formed                   atom  proton affinity (kcal/mol)
C#CCC(CC(C)(C)C)[OH+]C(C)=O  O     186.7

CC(C)(C)c1cc2cccc(C#N)c2[nH]1:

ion formed                         atom  proton affinity (kcal/mol)
CC(C)(C)c1cc2cccc(C#[NH+])c2[nH]1  N     199.5

CN(C)c1cccc(O)c1:

ion formed             atom  proton affinity (kcal/mol)
C[NH+](C)c1cccc(O)c1   N     225.7
CN(C)c1cccc([OH2+])c1  O     185.5

O=CCNCC(=O)O:

ion formed         atom  proton affinity (kcal/mol)
O=CC[NH2+]CC(=O)O  N     218.1
O=CCNCC(O)=[OH+]   O     209.6

CC#CC(O)=CC(=O)COc1ccccc1:

ion formed                     atom  proton affinity (kcal/mol)
CC#CC(O)=CC(=[OH+])COc1ccccc1  O     212.3

OCc1cccc2cc(C(F)(F)F)[nH]c12:

ion formed                         atom  proton affinity (kcal/mol)
[OH2+]Cc1cccc2cc(C(F)(F)F)[nH]c12  O     185.2